Calculated enthalpies of homolysis (gas phase, 298.15 K, ±0.5 kcal/mol)

O=CCCCC1CCC1

bond: radicals formed | enthalpy of homolysis (kcal/mol)
C-H: O=CCCCC1[CH]CC1 + hydrogen atom, [H] | 100.3
C-H: O=CCCCC1C[CH]C1 + hydrogen atom, [H] | 100.1
C-H: O=CC[CH]CC1CCC1 + hydrogen atom, [H] | 99.4
C-H: O=CCCC[C]1CCC1 + hydrogen atom, [H] | 98.6
C-H: O=CCC[CH]C1CCC1 + hydrogen atom, [H] | 98.5
C-C: [CH2]CCC=O + [CH]1CCC1 | 90.3
C-H: O=C[CH]CCC1CCC1 + hydrogen atom, [H] | 90.0
C-H: O=[C]CCCC1CCC1 + hydrogen atom, [H] | 89.2
C-C: [CH2]CC=O + [CH2]C1CCC1 | 88.3
C-C: formyl radical, [CH]=O + [CH2]CCC1CCC1 | 83.8
C-C: [CH2]C=O + [CH2]CC1CCC1 | 82.8

O=CCCCCC(=O)O

C-O: O=[C]CCCCC=O + hydroxyl radical, [OH] | 109.7
O-H: [O]C(=O)CCCCC=O + hydrogen atom, [H] | 109.4
C-H: O=CC[CH]CCC(=O)O + hydrogen atom, [H] | 99.4
C-H: O=CCC[CH]CC(=O)O + hydrogen atom, [H] | 98.5
C-H: O=CCCC[CH]C(=O)O + hydrogen atom, [H] | 93.9
C-C: [CH2]CCCC=O + O=[C]O | 93.5
C-H: O=C[CH]CCCC(=O)O + hydrogen atom, [H] | 90.5
C-H: O=[C]CCCCC(=O)O + hydrogen atom, [H] | 89.4
C-C: [CH2]CC=O + [CH2]CC(=O)O | 89.4
C-C: [CH2]CCC=O + [CH2]C(=O)O | 86.3
C-C: formyl radical, [CH]=O + [CH2]CCCC(=O)O | 83.9
C-C: [CH2]C=O + [CH2]CCC(=O)O | 83.0

O=CCCCCCl

C-H: O=CC[CH]CCCl + hydrogen atom, [H] | 99.8
C-H: O=CCC[CH]CCl + hydrogen atom, [H] | 98.1
C-H: O=CCCC[CH]Cl + hydrogen atom, [H] | 97.3
C-H: O=C[CH]CCCCl + hydrogen atom, [H] | 90.9
C-H: O=[C]CCCCCl + hydrogen atom, [H] | 89.5
C-C: [CH2]CC=O + [CH2]CCl | 89.3
C-C: [CH2]CCC=O + [CH2]Cl | 89.0
C-Cl: [CH2]CCCC=O + chlorine atom, [Cl] | 85.5
C-C: formyl radical, [CH]=O + [CH2]CCCCl | 83.9
C-C: [CH2]C=O + [CH2]CCCl | 83.3

O=CCCCS

C-H: O=CC[CH]CS + hydrogen atom, [H] | 98.4
C-H: O=CCC[CH]S + hydrogen atom, [H] | 94.3
C-H: O=C[CH]CCS + hydrogen atom, [H] | 91.5
C-H: O=[C]CCCS + hydrogen atom, [H] | 89.6
S-H: O=CCCC[S] + hydrogen atom, [H] | 86.8
C-C: formyl radical, [CH]=O + [CH2]CCS | 84.2
C-C: [CH2]CC=O + [CH2]S | 83.7
C-C: [CH2]C=O + [CH2]CS | 82.5
C-S: [CH2]CCC=O + sulfanyl radical, [SH] | 75.3

O=CCCC[SiH3]

C-H: O=CCC[CH][SiH3] + hydrogen atom, [H] | 97.8
C-H: O=CC[CH]C[SiH3] + hydrogen atom, [H] | 97.0
Si-H: O=CCCC[SiH2] + hydrogen atom, [H] | 92.6
C-H: O=C[CH]CC[SiH3] + hydrogen atom, [H] | 90.8
C-H: O=[C]CCC[SiH3] + hydrogen atom, [H] | 89.3
C-C: [CH2]CC=O + [CH2][SiH3] | 86.2
C-Si: [CH2]CCC=O + [SiH3] | 85.5
C-C: formyl radical, [CH]=O + [CH2]CC[SiH3] | 83.9
C-C: [CH2]C=O + [CH2]C[SiH3] | 80.3

C#CC(CCS)CSC

C-H: [C]#CC(CCS)CSC + hydrogen atom, [H] | 132.9
C-C: [C]#C + CSC[CH]CCS | 122.2
C-H: C#CC([CH]CS)CSC + hydrogen atom, [H] | 98.9
C-H: C#CC([CH]SC)CCS + hydrogen atom, [H] | 93.0
C-H: C#CC(CCS)CS[CH2] + hydrogen atom, [H] | 92.9
C-H: C#CC(C[CH]S)CSC + hydrogen atom, [H] | 92.4
S-H: C#CC(CC[S])CSC + hydrogen atom, [H] | 85.5
C-H: C#C[C](CCS)CSC + hydrogen atom, [H] | 85.0
C-C: C#CC([CH2])CSC + [CH2]S | 84.1
C-C: C#C[CH]CSC + [CH2]CS | 75.4
C-S: C#CC(C[CH2])CSC + sulfanyl radical, [SH] | 74.3
C-S: C#CC([CH2])CCS + C[S] | 72.8
C-S: C#CC(C[S])CCS + methyl radical, [CH3] | 72.4
C-C: C#C[CH]CCS + [CH2]SC | 69.8